## Calculated tautomers (gas phase, 298.15 K, from a machine-learned potential, ±0.02 eV)

tautomer A: tautomer B, ΔH (A to B) (eV), ΔG (A to B) (eV), B at equilibrium (%)
CS(=O)(=O)CN=C(O)OCS(C)(=O)=O: CS(=O)(=O)CNC(=O)OCS(C)(=O)=O, -0.672, -0.710, >99
CC(O)=NN1CCC(c2ccccc2)CC1=O: CC(=O)NN1CCC(c2ccccc2)CC1=O, -0.222, -0.273, >99
CC(O)=NN1CCC(c2ccccc2)C=C1O: CC(=O)NN1CCC(c2ccccc2)CC1=O, -1.158, -1.195, >99
C=C(O)NN1CCC(c2ccccc2)C=C1O: CC(=O)NN1CCC(c2ccccc2)CC1=O, -1.829, -1.884, >99
CC(=O)NN1CCC(c2ccccc2)C=C1O: CC(=O)NN1CCC(c2ccccc2)CC1=O, -0.957, -0.987, >99
N=C1C=NC2=C1CCC(=O)C2: Nc1c[nH]c2cc(O)ccc12, -1.183, -1.188, >99
NC1=C2C=CC(=O)CC2=NC1: Nc1c[nH]c2cc(O)ccc12, -0.669, -0.664, >99
N=C1CN=C2CC(O)=CC=C12: Nc1c[nH]c2cc(O)ccc12, -1.181, -1.189, >99
N=C1C=NC2=C1CCC(O)=C2: Nc1c[nH]c2cc(O)ccc12, -1.462, -1.482, >99
CC(C)(C)C1C=C(O)N(N)CC1: CC(C)(C)C1CCN(N)C(=O)C1, -0.920, -0.964, >99
CCCOC(O)C(N)C=O: CCCOC(=O)C(N)CO, -0.640, -0.631, >99
CCCOC(O)=C(N)CO: CCCOC(=O)C(N)CO, -1.192, -1.181, >99
CCCOC(O)C(=N)CO: CCCOC(=O)C(N)CO, -0.887, -0.865, >99
CCCOC(O)C(N)=CO: CCCOC(=O)C(N)CO, -0.955, -0.932, >99
CC(=O)NCSC=C(C)O: CC(=O)CSCNC(C)=O, -0.264, -0.279, >99
C=C(O)CSCNC(=C)O: CC(=O)CSCNC(C)=O, -1.584, -1.633, >99
C=C(O)NCSCC(C)=O: CC(=O)CSCNC(C)=O, -1.042, -1.114, >99
CC(=O)CSCN=C(C)O: CC(=O)CSCNC(C)=O, -0.601, -0.647, >99
OC=C1CCCC(C2CC2)C1: O=CC1CCCC(C2CC2)C1, -0.357, -0.350, >99
O=[N+]([O-])c1nn[nH]c1Br: O=[N+]([O-])c1[nH]nnc1Br, -0.004, -0.003, 53
O=[N+]([O-])C1N=NN=C1Br: O=[N+]([O-])c1[nH]nnc1Br, -1.023, -0.998, >99
[O-][N+](O)=C1N=NN=C1Br: O=[N+]([O-])c1[nH]nnc1Br, -0.881, -0.886, >99
O=[N+]([O-])c1n[nH]nc1Br: O=[N+]([O-])c1[nH]nnc1Br, 0.125, 0.122, <1
C=C1C=NNC(=S)N1: Cc1cnnc(S)n1, 0.054, 0.016, 35
C=C1C=NN=C(S)N1: Cc1cnnc(S)n1, -0.670, -0.683, >99
Cc1cn[nH]c(=S)n1: Cc1cnnc(S)n1, 0.002, -0.011, 61
Cc1cnnc(=S)[nH]1: Cc1cnnc(S)n1, -0.463, -0.475, >99
N#CCC1CCC1=[N+]([O-])O: N#CCC1CCC1[N+](=O)[O-], -0.604, -0.582, >99
NCC=C(O)NCCl: NCCC(=O)NCCl, -0.813, -0.835, >99
NCCC(O)=NCCl: NCCC(=O)NCCl, -0.668, -0.665, >99
CCOC(O)=C(O)OC(C)=O: CCOC(=O)C(O)OC(C)=O, -1.390, -1.381, >99
C=C(O)OC(=O)C(O)OCC: CCOC(=O)C(O)OC(C)=O, -1.363, -1.383, >99
C=C(O)OC(O)C(=O)OCC: CCOC(=O)C(O)OC(C)=O, -1.136, -1.160, >99
CCOC(O)C(=O)OC(C)=O: CCOC(=O)C(O)OC(C)=O, -0.486, -0.476, >99